**Computed reaction enthalpies from bond strengths (isolated molecules, 298.15 K, bond dissociation enthalpies in kcal/mol, machine-learned potential, ±0.8 kcal/mol)**

CC(C)c1ncn(C(=O)C(O)C(Br)c2ccc3scnc3c2)n1 + ClCl (chlorine) → CC(C)c1ncn(C(=O)C(O)C(Br)c2cc(Cl)c3scnc3c2)n1 + Cl (hydrogen chloride); broken C-H in CC(C)c1ncn(C(=O)C(O)C(Br)c2ccc3scnc3c2)n1 113.8, Cl-Cl in ClCl (chlorine) 57.8; formed C-Cl in CC(C)c1ncn(C(=O)C(O)C(Br)c2cc(Cl)c3scnc3c2)n1 97.5, H-Cl in Cl (hydrogen chloride) 103.0; ΔH 171.6 - 200.5 = -28.9 kcal/mol